## Calculated reaction enthalpies from bond strengths (isolated molecules, 298.15 K, bond dissociation enthalpies in kJ/mol, ±1.9 kJ/mol)

NC(=O)CC(=O)Cl + [H][H] → CC(=O)Cl + NC=O: ΔH -25.5 kJ/mol
  broken: C-C in NC(=O)CC(=O)Cl 341.5, H-H in [H][H] 435.4
  formed: C-H in CC(=O)Cl 409.8, C-H in NC=O 392.6

NCCC=NCN + N → NC=NCN + CCN: ΔH -1.9 kJ/mol
  broken: C-C in NCCC=NCN 383.1, N-H in N 448.6
  formed: C-N in NC=NCN 407.9, C-H in CCN 425.7

Fc1ccncc1Cl + C → Cc1cnccc1F + Cl: ΔH -37.9 kJ/mol
  broken: C-Cl in Fc1ccncc1Cl 403.1, C-H in C 438.0
  formed: C-C in Cc1cnccc1F 447.9, Cl-H in Cl 431.1